## Computed heats of reaction (gas phase, 298.15 K, ±0.02 to 0.05 eV)

reaction: type, reaction enthalpy (eV), Gibbs energy of reaction (eV)
CP(C)C1C(=O)OCC1C=O + O (water) -> CP(C)C1C(=O)OCC1C(O)O: hydration of the carbonyl group, -0.392, 0.119
CSCC=Cc1cccc(Br)c1 + O[N+](=O)[O-] (nitric acid) -> CSCC=Cc1ccc([N+](=O)[O-])c(Br)c1 + O (water): nitration of the aromatic ring with nitric acid, -1.019, -0.955
NCCC=CCS + Cl (hydrogen chloride) -> NCCCC(Cl)CS: addition of hydrogen chloride to the C=C bond, -0.628, -0.188
Cc1cccc(C(=O)CCc2ccccc2)c1 + O[N+](=O)[O-] (nitric acid) -> Cc1cccc(C(=O)CCc2ccc([N+](=O)[O-])cc2)c1 + O (water): nitration of the aromatic ring with nitric acid, -1.346, -1.276
CC(C)CC(=O)C=C(O)C1CO1 + C#N (hydrogen cyanide) -> CC(C)CC(O)(C#N)C=C(O)C1CO1: addition of hydrogen cyanide to the carbonyl group, 0.106, 0.600
SC1CCC(c2ccccc2)CC1 + O[N+](=O)[O-] (nitric acid) -> O=[N+]([O-])c1cccc(C2CCC(S)CC2)c1 + O (water): nitration of the aromatic ring with nitric acid, -1.335, -1.267
CCC1CC1C(F)(F)F + ClCl (chlorine) -> CC(Cl)C1CC1C(F)(F)F + Cl (hydrogen chloride): chlorination of a saturated carbon, -1.328, -1.288
C=CC=CCN + C=CC=C (1,3-butadiene) -> NCC=CC1CC=CCC1: Diels-Alder reaction with 1,3-butadiene, -1.546, -0.921
CCNC(=O)c1cccc(SC)c1 + O (water) -> CCN (ethylamine) + CSc1cccc(C(=O)O)c1: hydrolysis of the C(=O)-N bond, 0.260, 0.204
N#CCc1cccs1 (2-cyanomethylthiophene) + O (water) -> NC(=O)Cc1cccs1: addition of water to the C≡N bond, -0.877, -0.392
O=C(NBr)NCO + O (water) -> NCO + O=C(O)NBr: hydrolysis of the C(=O)-N bond, 0.346, 0.284